Calculated proton affinities of COC(=O)c1cc2cccc(S)c2[nH]1 (isolated molecules, 298.15 K, ±2 kJ/mol)

ion formed: atom; proton affinity (kJ/mol)
- COC(=[OH+])c1cc2cccc(S)c2[nH]1: O; 855.1
- COC(=O)c1cc2cccc([SH2+])c2[nH]1: S; 793.2
- C[OH+]C(=O)c1cc2cccc(S)c2[nH]1: O; 760.4